# Computed bond strengths (isolated molecules, 298.15 K, ±0.5 kcal/mol)

## CC(=O)ONCS

bond: radicals formed | bond dissociation enthalpy (kcal/mol)
- C-C: [CH3] + O=[C]ONCS | 94.6
- C-O: C[C]=O + [O]NCS | 69.7
- N-O: CC([O])=O + [NH]CS | 56.5
- C-N: CC(=O)O[NH] + [CH2]S | 69.5
- C-S: [CH2]NOC(C)=O + [SH] | 71.4
- C-H: [CH2]C(=O)ONCS + [H] | 99.4
- N-H: CC(=O)O[N]CS + [H] | 88.1
- C-H: CC(=O)ON[CH]S + [H] | 93.9
- S-H: CC(=O)ONC[S] + [H] | 87.4

## CC(=O)ONCS(C)=O

- C-C: [CH3] + CS(=O)CNO[C]=O | 93.8
- C-O: C[C]=O + CS(=O)CN[O] | 68.1
- N-O: CC([O])=O + CS(=O)C[NH] | 54.5
- C-N: CC(=O)O[NH] + [CH2]S(C)=O | 74.1
- C-S: [CH2]NOC(C)=O + C[S]=O | 49.2
- C-S: CC(=O)ONC[S]=O + [CH3] | 54.7
- C-H: [CH2]C(=O)ONCS(C)=O + [H] | 98.7
- N-H: CC(=O)O[N]CS(C)=O + [H] | 87.7
- C-H: CC(=O)ON[CH]S(C)=O + [H] | 96.8
- C-H: [CH2]S(=O)CNOC(C)=O + [H] | 100.6